Bonds broken and formed, computed (isolated molecules, 298.15 K, bond dissociation enthalpies in kcal/mol, machine-learned potential, ±0.5 kcal/mol)

COCC(C)C1CC1 + C -> CC(C)C1CC1 + COC; broken C-C in COCC(C)C1CC1 84.0, C-H in C 104.7; formed C-C in CC(C)C1CC1 86.9, C-H in COC 96.1; ΔH 188.7 - 183.0 = 5.7 kcal/mol